Conformers, computed (isolated molecules, atoms numbered as in the SMILES, hydrogens last, from a machine-learned potential, ±0.4 kJ/mol)

CO[C@]1(S(N)(=O)=O)Cc2cncnc2[C@@H]([C@H](C)c2nncs2)C1

conformer,shape,ΔE (kJ/mol)
1,C1-O2-C3-S4 85°; O2-C3-S4-N5 53°; C3-S4-N5-H27 75°; C14-C15-C16-C17 -171°; C15-C16-C18-N19 96°,0.00
2,C1-O2-C3-S4 85°; O2-C3-S4-N5 57°; C3-S4-N5-H27 125°; C14-C15-C16-C17 -174°; C15-C16-C18-N19 93°,0.37
3,C1-O2-C3-S4 85°; O2-C3-S4-N5 56°; C3-S4-N5-H27 -104°; C14-C15-C16-C17 177°; C15-C16-C18-N19 42°,3.10
4,C1-O2-C3-S4 -80°; O2-C3-S4-N5 -56°; C3-S4-N5-H27 -127°; C14-C15-C16-C17 -174°; C15-C16-C18-N19 92°,4.88
5,C1-O2-C3-S4 93°; O2-C3-S4-N5 -62°; C3-S4-N5-H27 114°; C14-C15-C16-C17 -173°; C15-C16-C18-N19 -4°,9.45

CO[C@]1(S)C[C@H]([C@H](C[N+](=O)[O-])[C@H](O)S)OCN1

conformer,shape,ΔE (kJ/mol)
1,C1-O2-C3-S4 -57°; O2-C3-S4-H21 -74°; C5-C6-C7-C8 -62°; C6-C7-C8-N9 173°; C7-C8-N9-O10 -34°; O2 on C3 equatorial; S4 on C3 axial; C7 on C6 equatorial; hydrogen bond O13-H···O15 2.01 Å,0.00
2,C1-O2-C3-S4 -59°; O2-C3-S4-H21 -75°; C5-C6-C7-C8 -73°; C6-C7-C8-N9 147°; C7-C8-N9-O10 155°; O2 on C3 equatorial; S4 on C3 axial; C7 on C6 equatorial,3.16
3,C1-O2-C3-S4 67°; O2-C3-S4-H21 65°; C5-C6-C7-C8 86°; C6-C7-C8-N9 -57°; C7-C8-N9-O10 105°; O2 on C3 equatorial; S4 on C3 axial; C7 on C6 equatorial; hydrogen bond O13-H···O15 1.87 Å,13.67
4,C1-O2-C3-S4 -57°; O2-C3-S4-H21 85°; C5-C6-C7-C8 85°; C6-C7-C8-N9 -56°; C7-C8-N9-O10 -74°; O2 on C3 equatorial; S4 on C3 axial; C7 on C6 equatorial; hydrogen bond O13-H···O15 2.03 Å,13.71
5,C1-O2-C3-S4 67°; O2-C3-S4-H21 66°; C5-C6-C7-C8 69°; C6-C7-C8-N9 58°; C7-C8-N9-O10 -115°; O2 on C3 equatorial; S4 on C3 axial; C7 on C6 equatorial,18.68

CO[C@]1(S)C[C@H]([C@H](C[N+](=O)[O-])[C@@H](O)S)OCN1

conformer,shape,ΔE (kJ/mol)
1,C1-O2-C3-S4 69°; O2-C3-S4-H21 64°; C5-C6-C7-C8 -55°; C6-C7-C8-N9 80°; C7-C8-N9-O10 -145°; O2 on C3 equatorial; S4 on C3 axial; C7 on C6 equatorial,0.00
2,C1-O2-C3-S4 -58°; O2-C3-S4-H21 -81°; C5-C6-C7-C8 -176°; C6-C7-C8-N9 -73°; C7-C8-N9-O10 -93°; O2 on C3 equatorial; S4 on C3 axial; C7 on C6 equatorial,4.05
3,C1-O2-C3-S4 -58°; O2-C3-S4-H21 87°; C5-C6-C7-C8 -135°; C6-C7-C8-N9 -56°; C7-C8-N9-O10 -21°; O2 on C3 equatorial; S4 on C3 axial; C7 on C6 equatorial,5.80
4,C1-O2-C3-S4 66°; O2-C3-S4-H21 56°; C5-C6-C7-C8 -174°; C6-C7-C8-N9 -51°; C7-C8-N9-O10 135°; O2 on C3 equatorial; S4 on C3 axial; C7 on C6 equatorial; hydrogen bond O13-H···O11 1.90 Å,7.94
5,C1-O2-C3-S4 -72°; O2-C3-S4-H21 -54°; C5-C6-C7-C8 -49°; C6-C7-C8-N9 -57°; C7-C8-N9-O10 -70°; O2 on C3 equatorial; S4 on C3 axial; C7 on C6 equatorial,15.59